Bond dissociation enthalpy by substituent (calculated, isolated molecules, 298.15 K, ±0.4 kcal/mol):

substituent: molecule | product | bond dissociation enthalpy (kcal/mol)
mercapto: Cc1ccncc1S | Cc1ccn[c]c1S + [H] | 106.2
dimethylamino: Cc1ccncc1N(C)C | Cc1ccn[c]c1N(C)C + [H] | 105.4
carboxy: Cc1ccncc1C(=O)O | Cc1ccn[c]c1C(=O)O + [H] | 108.0
acetoxy: CC(=O)Oc1cnccc1C | CC(=O)Oc1[c]nccc1C + [H] | 108.0
acetamido: CC(=O)Nc1cnccc1C | CC(=O)Nc1[c]nccc1C + [H] | 106.7
isopropyl: Cc1ccncc1C(C)C | Cc1ccn[c]c1C(C)C + [H] | 105.7
methyl: Cc1ccncc1C | Cc1[c]nccc1C + [H] | 107.1
aminomethyl: Cc1ccncc1CN | Cc1ccn[c]c1CN + [H] | 107.0
methoxycarbonyl: COC(=O)c1cnccc1C | COC(=O)c1[c]nccc1C + [H] | 107.8
methylsulfonyl: Cc1ccncc1S(C)(=O)=O | Cc1ccn[c]c1S(C)(=O)=O + [H] | 107.5
fluoro: Cc1ccncc1F | Cc1ccn[c]c1F + [H] | 108.2
ethyl: CCc1cnccc1C | CCc1[c]nccc1C + [H] | 106.7

H: CSCCO | CS[CH]CO + [H] | 94.1
methyl: CCSCCO | CCS[CH]CO + [H] | 93.7
ethyl: CCCSCCO | CCCS[CH]CO + [H] | 93.6
benzyl: OCCSCCc1ccccc1 | OC[CH]SCCc1ccccc1 + [H] | 94.3
trifluoromethyl: OCCSCC(F)(F)F | OC[CH]SCC(F)(F)F + [H] | 95.2
acetyl: CC(=O)CSCCO | CC(=O)CS[CH]CO + [H] | 94.3
carboxymethyl: O=C(O)CCSCCO | O=C(O)CCS[CH]CO + [H] | 92.9
acetamido: CC(=O)NCSCCO | CC(=O)NCS[CH]CO + [H] | 94.7
formyl: O=CCSCCO | O=CCS[CH]CO + [H] | 94.2
methylsulfonyl: CS(=O)(=O)CSCCO | CS(=O)(=O)CS[CH]CO + [H] | 95.1
ethynyl: C#CCSCCO | C#CCS[CH]CO + [H] | 95.3
phenyl: OCCSCc1ccccc1 | OC[CH]SCc1ccccc1 + [H] | 95.0

H: CC(=O)C(=O)CF | CC(=O)C(=O)[CH]F + [H] | 89.2
cyclobutyl: O=C(CF)C(=O)CC1CCC1 | O=C([CH]F)C(=O)CC1CCC1 + [H] | 89.2
benzyl: O=C(CF)C(=O)CCc1ccccc1 | O=C([CH]F)C(=O)CCc1ccccc1 + [H] | 89.3
aminomethyl: NCCC(=O)C(=O)CF | NCCC(=O)C(=O)[CH]F + [H] | 89.9
4-aminophenyl: Nc1ccc(CC(=O)C(=O)CF)cc1 | Nc1ccc(CC(=O)C(=O)[CH]F)cc1 + [H] | 89.3
methoxymethyl: COCCC(=O)C(=O)CF | COCCC(=O)C(=O)[CH]F + [H] | 89.6